Geometry (computed, gas phase, Å, at the energy minimum)

O=S(=O)([C@@H]1C[C@@H]2SCCC[C@@H]21)[C@@H]1NCCCN1C(F)(F)F, C12H19F3N2O2S2

Rotational constants (GHz): 0.502, 0.168, 0.146

40
O=S(=O)([C@@H]1C[C@@H]2SCCC[C@@H]21)[C@@H]1NCCCN1C(F)(F)F C12H19F3N2O2S2
C 1.6097 1.2839 -0.7189
O 0.1477 2.1454 1.2683
C -0.2155 -1.7232 0.2849
H 2.3805 1.1625 0.0396
H -0.0132 -2.8729 2.1366
H 1.2676 -0.5170 1.3818
H -2.9344 -0.4392 4.1172
C 0.9088 2.8344 -2.4930
H 1.1872 3.8133 -2.8780
O -1.0710 1.1039 -0.6309
C -0.7536 -0.8022 2.1904
C 2.9112 -0.4492 -1.7706
H -0.1284 0.2842 -2.6849
C -2.1352 -0.1730 2.1260
C 1.2004 1.7563 -3.5209
N 1.7459 2.5801 -1.3157
H 2.2409 1.8282 -3.8379
N 1.6678 0.1838 -1.6519
H -4.1092 -0.6358 2.8278
F 3.8474 0.2490 -2.4429
H -0.3282 -0.6886 3.1868
S -2.3530 -3.0937 1.6274
H -2.5311 -0.2761 1.1165
C 0.2338 -0.4606 1.0403
C -2.8884 -2.3760 3.2019
H 0.5559 -2.2965 -0.2205
C 0.9303 0.3873 -2.9150
F 2.7804 -1.6102 -2.4143
H -2.1395 -2.6381 3.9499
S 0.0632 1.1246 0.2559
H 1.6297 3.2918 -0.6056
H -3.8120 -2.8791 3.4798
H -1.0253 -1.4925 -0.4050
C -3.0823 -0.8563 3.1184
F 3.4282 -0.7069 -0.5647
H 0.5631 1.8908 -4.3949
C -0.7541 -2.2570 1.6279
H -0.1589 2.8464 -2.2577
H -2.0751 0.8940 2.3369
H 1.2087 -0.4156 -3.5910

O=S(=O)([C@@H]1C[C@@H]2SCCC[C@H]21)[C@@H]1NCCCN1C(F)(F)F, C12H19F3N2O2S2

Rotational constants (GHz): 0.494, 0.162, 0.145

40
O=S(=O)([C@@H]1C[C@@H]2SCCC[C@H]21)[C@@H]1NCCCN1C(F)(F)F C12H19F3N2O2S2
C -1.4737 0.2309 -2.2222
C -1.0755 2.8464 -3.5437
C 2.8016 -1.0334 2.6936
H 3.0469 -3.1367 2.2817
H 1.8476 -2.7822 3.5272
O 1.0442 2.1577 0.8944
H -1.5192 -1.4573 -0.7096
C 0.5947 -0.1389 2.1172
H 1.4625 -0.0773 3.9262
S 0.9129 0.7688 0.5679
H 3.3038 -0.7509 1.7695
C -0.5958 0.5848 -0.3442
C -1.9257 1.7857 -4.2529
S -1.3990 0.0560 -4.0041
H 0.4210 1.1849 -2.1228
H -2.5099 0.4526 -1.9488
N 1.7479 -0.0503 2.9583
H -1.4226 0.8778 0.3035
C -1.0494 2.7351 -2.0101
H -1.8992 1.9462 -5.3295
H -2.9674 1.8616 -3.9335
H -0.0519 2.7828 -3.9186
O 1.9658 0.0976 -0.1479
F -0.6977 -2.0851 3.8448
C -0.8768 -0.7064 -1.1582
C 1.1662 -2.4683 1.5028
H -0.2179 0.4217 2.5736
C -0.9741 -1.9046 2.5286
H 0.0639 -1.1457 -1.4870
C 2.2518 -2.4478 2.5700
H -1.4625 3.8260 -3.8314
F -1.4483 -3.0652 2.0846
H 3.5259 -0.9564 3.5014
H 1.5999 -2.2201 0.5353
H -0.3965 3.4988 -1.5881
H 0.6931 -3.4417 1.4198
N 0.1076 -1.4716 1.7589
H -2.0525 2.8913 -1.6032
F -1.9691 -1.0102 2.4893
C -0.5727 1.3434 -1.6928

O=S(=O)(C1CCC1)[C@@H]1CCCC[C@@H]1/C=N/O, C11H19NO3S

Rotational constants (GHz): 0.616, 0.433, 0.301

35
O=S(=O)(C1CCC1)[C@@H]1CCCC[C@@H]1/C=N/O C11H19NO3S
C -0.6817 2.9653 -1.7884
H 0.8503 -3.0124 3.8085
C -0.1300 -0.8418 -1.9292
C 0.1793 0.5894 -1.6215
O -1.9570 0.0633 0.4604
H -1.1277 -1.2313 -1.7371
H 1.0926 0.8411 -2.1685
H -1.8843 1.1904 -1.6318
H -1.5272 3.5729 -2.1119
N 0.7871 -1.5893 -2.4002
C 1.2734 -1.7764 1.9641
H 2.1262 -2.0179 1.3346
H 0.9522 2.4413 1.2146
H -1.0690 1.3593 -3.1828
C -0.0772 -1.5536 1.2548
C -0.4235 3.1599 -0.2998
H 1.0617 -3.3415 -2.9785
H -1.5827 -2.9871 2.1214
O -0.4532 0.7930 2.2938
H -1.3151 2.8862 0.2696
S -0.6392 0.1135 1.0393
C -0.9531 1.5003 -2.1067
H 1.5085 -0.9317 2.6096
O 0.3093 -2.8982 -2.5805
H -0.2147 4.2076 -0.0825
H 1.6506 2.6084 -0.3951
H 0.1918 3.3078 -2.3519
C 0.7541 2.3059 0.1537
H -0.1519 -2.0690 0.2996
C 0.5383 0.8199 -0.1377
H 0.7498 -3.8823 2.2653
C -0.7770 -2.3168 2.4025
H -1.1192 -1.6250 3.1695
C 0.6008 -2.9221 2.7550
H 1.4574 0.2709 0.0880